Electron affinities of radicals, calculated (isolated molecules, 298.15 K, machine-learned potential, ±0.5 kcal/mol)

| radical | anion | electron affinity (kcal/mol) |
| --- | --- | --- |
| [CH2]C(=O)NCC(N)CC#N | [CH2-]C(=O)NCC(N)CC#N | 46.8 |
| CC(=O)[N]CC(N)CC#N | CC(=O)[N-]CC(N)CC#N | 74.1 |
| CC(=O)NCC([NH])CC#N | CC(=O)NCC([NH-])CC#N | 48.0 |
| CC(=O)NCC(N)[CH]C#N | CC(=O)NCC(N)[CH-]C#N | 46.3 |
| [CH2]C(=O)NCC(N)CC(N)=O | [CH2-]C(=O)NCC(N)CC(N)=O | 50.4 |
| CC(=O)[N]CC(N)CC(N)=O | CC(=O)[N-]CC(N)CC(N)=O | 73.0 |
| CC(=O)NCC([NH])CC(N)=O | CC(=O)NCC([NH-])CC(N)=O | 50.4 |
| CC(=O)NCC(N)[CH]C(N)=O | CC(=O)NCC(N)[CH-]C(N)=O | 52.4 |
| CC(=O)NCC(N)CC([NH])=O | CC(=O)NCC(N)CC([NH-])=O | 79.5 |
| [CH2]C(=O)NCC(N)CCl | [CH2-]C(=O)NCC(N)CCl | 44.0 |
| CC(=O)[N]CC(N)CCl | CC(=O)[N-]CC(N)CCl | 70.5 |
| CC(=O)NCC([NH])CCl | CC(=O)NCC([NH-])CCl | 41.2 |
| [CH2]C(=O)NCC(N)CN(C)C | [CH2-]C(=O)NCC(N)CN(C)C | 36.7 |
| CC(=O)[N]CC(N)CN(C)C | CC(=O)[N-]CC(N)CN(C)C | 65.3 |
| CC(=O)NCC([NH])CN(C)C | CC(=O)NCC([NH-])CN(C)C | 34.8 |
| [CH2]C(=O)NCC(N)COC(C)=O | [CH2-]C(=O)NCC(N)COC(C)=O | 39.9 |
| CC(=O)[N]CC(N)COC(C)=O | CC(=O)[N-]CC(N)COC(C)=O | 68.3 |
| CC(=O)NCC([NH])COC(C)=O | CC(=O)NCC([NH-])COC(C)=O | 39.1 |
| [CH2]C(=O)OCC(N)CNC(C)=O | [CH2-]C(=O)OCC(N)CNC(C)=O | 50.6 |
| [CH2]C(=O)NCC(N)CS | [CH2-]C(=O)NCC(N)CS | 45.8 |
| CC(=O)[N]CC(N)CS | CC(=O)[N-]CC(N)CS | 71.5 |
| CC(=O)NCC([NH])CS | CC(=O)NCC([NH-])CS | 40.8 |
| CC(=O)NCC(N)C[S] | CC(=O)NCC(N)C[S-] | 60.5 |
| [CH2]C(=O)NCC(N)CS(C)(=O)=O | [CH2-]C(=O)NCC(N)CS(C)(=O)=O | 47.7 |
| CC(=O)[N]CC(N)CS(C)(=O)=O | CC(=O)[N-]CC(N)CS(C)(=O)=O | 77.3 |
| CC(=O)NCC([NH])CS(C)(=O)=O | CC(=O)NCC([NH-])CS(C)(=O)=O | 46.6 |
| CC(=O)NCC(N)[CH]S(C)(=O)=O | CC(=O)NCC(N)[CH-]S(C)(=O)=O | 57.9 |
| [CH2]S(=O)(=O)CC(N)CNC(C)=O | [CH2-]S(=O)(=O)CC(N)CNC(C)=O | 63.4 |
| [CH2]C(=O)NCC(N)C[N+](=O)[O-] | [CH2-]C(=O)NCC(N)C[N+](=O)[O-] | 46.2 |
| CC(=O)[N]CC(N)C[N+](=O)[O-] | CC(=O)[N-]CC(N)C[N+](=O)[O-] | 72.8 |
| CC(=O)NCC([NH])C[N+](=O)[O-] | CC(=O)NCC([NH-])C[N+](=O)[O-] | 48.4 |